# Bonds broken and formed (calculated, isolated molecules, 298.15 K, bond dissociation enthalpies in kJ/mol, ±2 kJ/mol)

CC(CC(N)=O)c1nc(Br)nn1C + Br (hydrogen bromide) → NC(=O)CBr + CCc1nc(Br)nn1C; broken C-C in CC(CC(N)=O)c1nc(Br)nn1C 325.0, Br-H in Br (hydrogen bromide) 364.7; formed C-Br in NC(=O)CBr 277.2, C-H in CCc1nc(Br)nn1C 368.8; ΔH 689.7 - 646.0 = 43.7 kJ/mol